## Geometry and vibrations (calculated, gas phase, Å, at the energy minimum)

### NCN1CC[C@@](CO)(Cc2ccccc2)[C@H](Cl)C1, C14H21ClN2O

Frequencies (harmonic, cm-1): 35, 50, 69, 79, 101, 117, 130, 169, 192, 214, 232, 251, 287, 294, 322, 342, 344, 364, 382, 416, 423, 463, 499, 514, 539, 550, 610, 629, 670, 716, 727, 740, 790, 807, 839, 852, 867, 875, 904, 939, 952, 982, 993, 1008, 1010, 1018, 1020, 1026, 1051, 1066, 1071, 1091, 1102, 1124, 1140, 1170, 1175, 1190, 1202, 1220, 1237, 1239, 1243, 1252, 1273, 1275, 1303, 1325, 1336, 1345, 1362, 1367, 1368, 1383, 1404, 1406, 1416, 1422, 1458, 1481, 1487, 1491, 1502, 1513, 1515, 1530, 1533, 1631, 1645, 1653, 2914, 2920, 2929, 3007, 3040, 3054, 3064, 3072, 3088, 3096, 3104, 3114, 3131, 3167, 3172, 3184, 3194, 3206, 3516, 3611, 3821
Zero-point energy: 9.221 eV
Entropy at 298.15 K (vibrations below 60 cm^-1 counted as 60): 553.1 J/(mol K)
Rotational constants (GHz): 0.653, 0.240, 0.189

39
NCN1CC[C@@](CO)(Cc2ccccc2)[C@H](Cl)C1
H -0.870 0.903 -1.535
H -0.911 2.571 -0.961
C 1.793 0.731 -1.556
H 0.104 3.315 -2.757
H -2.361 -3.590 3.312
H -4.562 -1.391 0.371
C 2.037 0.182 -0.161
C -1.197 -1.744 0.707
H -0.246 -2.902 2.240
H 0.491 1.795 -3.580
C -3.602 -2.526 1.920
H -2.449 -0.711 -0.698
C -3.620 -1.717 0.790
C 0.857 2.524 -2.839
N 2.156 2.989 -3.285
H 2.582 -0.757 -0.235
H 1.305 -0.058 -2.155
H 2.740 0.965 -2.033
C -0.162 1.189 0.498
C 0.741 -0.039 0.639
H -1.139 0.974 0.934
H 2.114 3.298 -4.245
H 2.825 -0.951 2.263
H 0.280 2.010 1.066
Cl 3.180 1.289 0.697
C -0.322 1.654 -0.940
H 1.399 0.689 2.555
C -2.426 -1.331 0.190
H 2.456 3.768 -2.715
H 0.101 -0.499 2.633
H 0.827 -2.131 0.187
N 0.981 1.933 -1.523
C 0.098 -1.329 0.061
C -2.384 -2.952 2.440
C 1.030 -0.243 2.126
H -4.529 -2.829 2.387
H -0.067 -1.209 -1.009
O 1.939 -1.304 2.375
C -1.193 -2.566 1.836

### CC(=O)Nc1ccccc1NC(C)=O, C10H12N2O2

Frequencies (harmonic, cm-1): 35, 44, 52, 80, 83, 91, 140, 158, 246, 270, 309, 318, 381, 448, 470, 519, 530, 557, 564, 605, 630, 657, 684, 731, 752, 764, 839, 875, 885, 957, 977, 980, 996, 1025, 1028, 1059, 1061, 1070, 1136, 1178, 1228, 1260, 1282, 1290, 1334, 1341, 1406, 1410, 1477, 1480, 1482, 1496, 1499, 1525, 1554, 1568, 1645, 1653, 1737, 1755, 3056, 3060, 3136, 3145, 3151, 3155, 3177, 3195, 3211, 3241, 3487, 3634
Zero-point energy: 5.719 eV
Entropy at 298.15 K (vibrations below 60 cm^-1 counted as 60): 495.6 J/(mol K)
Rotational constants (GHz): 0.737, 0.681, 0.377

26
CC(=O)Nc1ccccc1NC(C)=O
C 0.831 -0.485 -0.292
H 0.065 1.767 -3.875
H -0.267 1.154 -0.828
C -0.665 1.183 -3.317
C 2.211 -2.044 1.586
H -1.225 1.849 -2.665
C 0.347 -0.616 1.016
H 0.661 -1.462 2.952
O 0.555 -0.862 -3.129
C 0.069 0.099 -2.564
O -0.729 2.073 0.692
C -1.329 1.215 1.323
H 2.376 -1.049 -1.650
H -3.312 1.963 1.307
C 1.046 -1.386 1.944
H 2.739 -2.641 2.314
H -1.433 -0.662 2.048
H -1.335 0.713 -4.032
C 2.015 -1.140 -0.639
H -3.091 0.648 2.479
N -0.897 -0.069 1.439
H 3.601 -2.422 -0.007
H -2.430 2.264 2.797
C -2.627 1.521 2.026
C 2.692 -1.918 0.287
N 0.132 0.307 -1.213

### CS(=O)(=O)CC(=O)/C=C(/O)CF, C6H9FO4S

Frequencies (harmonic, cm-1): 23, 32, 56, 116, 167, 184, 187, 193, 239, 270, 322, 346, 392, 400, 453, 497, 515, 573, 594, 630, 711, 749, 813, 844, 853, 916, 970, 982, 988, 1029, 1054, 1090, 1188, 1201, 1247, 1250, 1268, 1357, 1367, 1375, 1383, 1446, 1457, 1460, 1464, 1478, 1650, 1725, 3066, 3082, 3104, 3155, 3162, 3172, 3185, 3218, 3758
Zero-point energy: 4.241 eV
Entropy at 298.15 K (vibrations below 60 cm^-1 counted as 60): 470.2 J/(mol K)
Rotational constants (GHz): 2.007, 0.369, 0.346

21
CS(=O)(=O)CC(=O)/C=C(/O)CF
C -2.403 -0.328 1.802
H -1.385 -0.618 2.042
H 2.968 0.604 0.590
H -3.103 -1.130 2.026
H -1.496 2.024 0.382
C 0.793 0.135 -1.220
H 3.558 -1.082 -1.960
H -1.503 1.462 -1.313
S -2.541 -0.063 0.065
C 2.055 -0.335 -1.126
O 2.669 -0.804 -2.214
H 0.298 0.105 -2.178
C 2.857 -0.382 0.150
H -2.686 0.583 2.321
O 0.565 0.655 1.072
C -1.306 1.182 -0.279
C 0.096 0.646 -0.062
H 2.399 -1.045 0.878
O -3.818 0.526 -0.205
O -2.141 -1.262 -0.612
F 4.125 -0.875 -0.158

### C=CC[N@@]1C[C@H]1c1ccc(C#N)cc1, C12H12N2

Frequencies (harmonic, cm-1): 32, 46, 85, 87, 130, 153, 190, 250, 280, 345, 406, 411, 416, 428, 491, 529, 552, 574, 627, 654, 678, 747, 797, 806, 854, 867, 897, 941, 947, 973, 977, 990, 1009, 1023, 1041, 1047, 1101, 1123, 1138, 1159, 1192, 1200, 1220, 1230, 1279, 1304, 1314, 1327, 1343, 1368, 1407, 1448, 1462, 1498, 1514, 1551, 1609, 1660, 1696, 2279, 2999, 3061, 3115, 3137, 3149, 3166, 3188, 3197, 3208, 3210, 3213, 3233
Zero-point energy: 5.739 eV
Entropy at 298.15 K (vibrations below 60 cm^-1 counted as 60): 466.9 J/(mol K)
Rotational constants (GHz): 1.350, 0.431, 0.379

26
C=CC[N@@]1C[C@H]1c1ccc(C#N)cc1
C 1.294 -2.275 -0.299
N -0.000 0.156 -2.470
H -2.210 0.195 2.515
H 2.003 0.955 2.636
C -0.114 1.031 -0.030
C -0.225 -1.193 -1.952
C -1.293 0.451 2.004
C -0.032 1.270 -1.496
H 0.531 -2.220 0.469
H -1.290 1.688 -3.282
N -0.089 0.047 5.270
H 0.674 2.046 -1.763
C -0.095 0.268 4.133
C 1.070 -1.807 -1.525
C 1.084 0.885 2.073
H -0.937 -1.221 -1.119
H 1.849 -1.850 -2.278
H -0.658 -1.765 -2.775
C -0.102 0.536 2.723
H 2.239 -2.721 -0.028
H -2.227 0.651 0.098
C 1.068 1.129 0.710
H -2.076 0.622 -2.024
C -1.160 1.035 -2.430
C -1.294 0.703 0.638
H 1.988 1.385 0.202